**Geometry, computed (gas phase, Å, at the energy minimum)**

Clc1conc1Cl, C3HCl2NO

8
C3HCl2NO
Cl 1.2597 -1.2342 1.5856
C 0.4282 -0.3207 0.4220
C 0.9200 0.5083 -0.5274
O -0.0867 1.0333 -1.2410
N -1.2981 0.5447 -0.7625
C -0.9776 -0.2542 0.2198
Cl -2.1620 -1.0828 1.1017
H 1.9166 0.8056 -0.7981

Rotational constants (GHz): 2.160, 1.950, 1.025

Clc1n[nH]cc1/C=N\c1cnnc2ncsc12, C9H5ClN6S

22
C9H5ClN6S
Cl 2.3543 -3.3632 2.1999
C 2.2804 -1.8604 1.3990
N 3.2883 -1.0159 1.4700
N 2.8699 0.0305 0.7286
C 1.6471 -0.1272 0.2026
C 1.1983 -1.3768 0.6172
C -0.0385 -2.1025 0.3820
N -1.0833 -1.7373 -0.2610
C -1.1326 -0.4774 -0.8525
C -0.7602 -0.2529 -2.1789
N -0.8021 0.9378 -2.7907
N -1.2360 2.0141 -2.1543
C -1.6436 1.8634 -0.8927
N -2.1132 2.9398 -0.1559
C -2.4220 2.5433 1.0304
S -2.1879 0.8525 1.4124
C -1.6178 0.6420 -0.1962
H 3.4805 0.8203 0.6235
H 1.2005 0.6314 -0.4144
H -0.0731 -3.0934 0.8245
H -0.3934 -1.0715 -2.7825
H -2.8153 3.2034 1.7891

Rotational constants (GHz): 0.762, 0.240, 0.228

Clc1nc(Br)nnc1SCc1cccc2c1CNCC2, C13H12BrClN4S

32
C13H12BrClN4S
Cl 4.5683 1.2325 -2.0140
C 4.5782 -0.0968 -0.9348
N 5.7210 -0.5239 -0.4836
C 5.6366 -1.5705 0.3515
Br 7.2560 -2.2195 1.0349
N 4.5468 -2.1920 0.7451
N 3.3738 -1.7379 0.2744
C 3.3541 -0.7040 -0.5533
S 1.8432 -0.0947 -1.1673
C 0.6838 -1.2156 -0.3232
C -0.7092 -0.7767 -0.6745
C -1.3537 -1.3795 -1.7497
C -2.6427 -0.9971 -2.1006
C -3.2831 -0.0088 -1.3694
C -2.6525 0.6121 -0.2906
C -1.3523 0.2347 0.0555
C -0.6562 0.8755 1.2327
N -1.3073 2.1166 1.6173
C -2.7315 1.9142 1.8381
C -3.3792 1.6808 0.4869
H 0.8805 -2.2283 -0.6656
H 0.8884 -1.1728 0.7437
H -0.8431 -2.1534 -2.3080
H -3.1439 -1.4725 -2.9315
H -4.2917 0.2873 -1.6290
H 0.3788 1.0983 0.9713
H -0.6368 0.1432 2.0572
H -0.8676 2.4807 2.4507
H -2.9311 1.0555 2.4976
H -3.1463 2.8029 2.3106
H -3.3553 2.6144 -0.0787
H -4.4258 1.3955 0.6065

Rotational constants (GHz): 0.519, 0.084, 0.083

Clc1nc(Br)no1, C2BrClN2O

7
C2BrClN2O
Cl 0.1072 1.9469 -1.9041
C -0.0030 0.7761 -0.7034
N 0.6854 -0.3128 -0.6044
C 0.1573 -0.8306 0.5500
Br 0.7277 -2.4307 1.2757
N -0.7800 -0.1294 1.1238
O -0.8946 0.9805 0.2625

Rotational constants (GHz): 6.537, 0.618, 0.565

Clc1nc(/C=N/c2nnsn2)no1, C4HClN6OS

14
C4HClN6OS
Cl -3.1268 2.6047 2.8283
C -1.7444 1.9029 2.1797
N -1.6570 1.1378 1.1482
C -0.3026 0.8968 1.1226
C 0.3977 0.0712 0.1442
N -0.2537 -0.4839 -0.8021
C 0.4750 -1.2814 -1.6792
N 1.7043 -1.8087 -1.3563
N 2.1734 -2.5331 -2.3138
S 1.0839 -2.5314 -3.5679
N -0.0181 -1.5920 -2.8630
N 0.3832 1.4777 2.0754
O -0.5877 2.1645 2.8005
H 1.4729 -0.0251 0.2835

Rotational constants (GHz): 2.793, 0.209, 0.195